Calculated vibrations (isolated molecules, harmonic)

N=C(O)CC1CC1, C5H9NO

Vibrational wavenumbers, cm⁻¹: 68, 95, 176, 323, 359, 451, 505, 597, 618, 782, 817, 845, 867, 890, 915, 970, 1022, 1055, 1081, 1104, 1144, 1161, 1204, 1228, 1252, 1272, 1318, 1419, 1465, 1470, 1479, 1521, 1734, 3041, 3085, 3144, 3150, 3163, 3231, 3244, 3526, 3775
Zero-point energy: 362.3 kJ/mol
Entropy at 298.15 K (vibrations below 60 cm^-1 counted as 60): 351.1 J/(mol K)
Rotational constants (GHz): 6.556, 1.539, 1.343

N=C(O)CC1CCC1, C6H11NO

Vibrational wavenumbers, cm⁻¹: 41, 69, 123, 175, 315, 388, 429, 530, 580, 612, 695, 775, 800, 854, 892, 900, 916, 938, 972, 987, 1070, 1096, 1128, 1138, 1202, 1215, 1259, 1264, 1265, 1275, 1276, 1300, 1328, 1394, 1446, 1480, 1484, 1491, 1518, 1731, 3045, 3050, 3053, 3071, 3075, 3101, 3117, 3121, 3135, 3532, 3774
Zero-point energy: 439.2 kJ/mol
Entropy at 298.15 K (vibrations below 60 cm^-1 counted as 60): 374.9 J/(mol K)
Rotational constants (GHz): 4.569, 1.123, 1.074

N=C(O)CCC(=O)O, C4H7NO3

Vibrational wavenumbers, cm⁻¹: 48, 73, 169, 225, 246, 403, 471, 523, 548, 622, 656, 700, 716, 808, 847, 920, 955, 1016, 1071, 1135, 1185, 1212, 1259, 1324, 1332, 1375, 1440, 1442, 1468, 1484, 1753, 1791, 3059, 3064, 3107, 3144, 3474, 3636, 3766
Zero-point energy: 313.8 kJ/mol
Entropy at 298.15 K (vibrations below 60 cm^-1 counted as 60): 370.4 J/(mol K)
Rotational constants (GHz): 4.515, 1.240, 1.067